Computed reaction enthalpies from bond strengths (isolated molecules, 298.15 K, bond dissociation enthalpies in kJ/mol, from a machine-learned potential, ±2 kJ/mol)

NC(=O)c1cccc(N)n1 + Br → NC(=O)c1cccc(Br)n1 + N
Broken: C-N in NC(=O)c1cccc(N)n1 441.5, Br-H in Br 364.7
Formed: C-Br in NC(=O)c1cccc(Br)n1 326.4, N-H in N 448.6
ΔH = 806.2 - 775.0 = 31.2 kJ/mol